**Conformers, calculated (gas phase, atoms numbered as in the SMILES, hydrogens last, from a machine-learned potential, ±0.004 eV)**

C=C[C@H](C=O)C[C@@H](C=C)C(=C)C

{"conformer": "1", "shape": "C1-C2-C3-C4 -108°; C2-C3-C4-O5 -122°; C2-C3-C6-C7 -65°; C3-C6-C7-C8 178°; C6-C7-C8-C9 4°", "delta_e_ev": 0.000}
{"conformer": "2", "shape": "C1-C2-C3-C4 -119°; C2-C3-C4-O5 136°; C2-C3-C6-C7 -64°; C3-C6-C7-C8 177°; C6-C7-C8-C9 4°", "delta_e_ev": 0.041}
{"conformer": "3", "shape": "C1-C2-C3-C4 26°; C2-C3-C4-O5 -116°; C2-C3-C6-C7 -167°; C3-C6-C7-C8 63°; C6-C7-C8-C9 -119°", "delta_e_ev": 0.055}
{"conformer": "4", "shape": "C1-C2-C3-C4 -107°; C2-C3-C4-O5 -112°; C2-C3-C6-C7 -172°; C3-C6-C7-C8 62°; C6-C7-C8-C9 -123°", "delta_e_ev": 0.055}
{"conformer": "5", "shape": "C1-C2-C3-C4 -128°; C2-C3-C4-O5 -8°; C2-C3-C6-C7 -63°; C3-C6-C7-C8 175°; C6-C7-C8-C9 -120°", "delta_e_ev": 0.060}

C=C[C@H](C=O)C[C@@H](C=C)C(C)=O

{"conformer": "1", "shape": "C1-C2-C3-C4 -110°; C2-C3-C4-O5 -118°; C2-C3-C6-C7 -54°; C3-C6-C7-C8 -178°; C6-C7-C8-C9 -124°", "delta_e_ev": 0.000}
{"conformer": "2", "shape": "C1-C2-C3-C4 -106°; C2-C3-C4-O5 -113°; C2-C3-C6-C7 -174°; C3-C6-C7-C8 61°; C6-C7-C8-C9 -124°", "delta_e_ev": 0.011}
{"conformer": "3", "shape": "C1-C2-C3-C4 -117°; C2-C3-C4-O5 135°; C2-C3-C6-C7 180°; C3-C6-C7-C8 163°; C6-C7-C8-C9 -125°", "delta_e_ev": 0.016}
{"conformer": "4", "shape": "C1-C2-C3-C4 -126°; C2-C3-C4-O5 -8°; C2-C3-C6-C7 -61°; C3-C6-C7-C8 179°; C6-C7-C8-C9 -123°", "delta_e_ev": 0.018}
{"conformer": "5", "shape": "C1-C2-C3-C4 -106°; C2-C3-C4-O5 -102°; C2-C3-C6-C7 -158°; C3-C6-C7-C8 -179°; C6-C7-C8-C9 -123°", "delta_e_ev": 0.044}

C=C[C@H](C=O)C[C@H](C=C)C(C)C

{"conformer": "1", "shape": "C1-C2-C3-C4 -107°; C2-C3-C4-O5 -121°; C2-C3-C6-C7 -64°; C3-C6-C7-C8 -65°; C6-C7-C8-C9 121°", "delta_e_ev": 0.000}
{"conformer": "2", "shape": "C1-C2-C3-C4 -127°; C2-C3-C4-O5 -9°; C2-C3-C6-C7 -69°; C3-C6-C7-C8 -69°; C6-C7-C8-C9 120°", "delta_e_ev": 0.008}
{"conformer": "3", "shape": "C1-C2-C3-C4 -109°; C2-C3-C4-O5 -96°; C2-C3-C6-C7 -157°; C3-C6-C7-C8 -53°; C6-C7-C8-C9 113°", "delta_e_ev": 0.018}
{"conformer": "4", "shape": "C1-C2-C3-C4 -107°; C2-C3-C4-O5 -122°; C2-C3-C6-C7 -65°; C3-C6-C7-C8 -70°; C6-C7-C8-C9 -15°", "delta_e_ev": 0.027}
{"conformer": "5", "shape": "C1-C2-C3-C4 -109°; C2-C3-C4-O5 -96°; C2-C3-C6-C7 -156°; C3-C6-C7-C8 -58°; C6-C7-C8-C9 119°", "delta_e_ev": 0.051}

C=C[C@H](C=O)C[C@H](C=C)C(F)(F)F

{"conformer": "1", "shape": "C1-C2-C3-C4 -108°; C2-C3-C4-O5 -121°; C2-C3-C6-C7 -64°; C3-C6-C7-C8 -65°; C6-C7-C8-C9 118°", "delta_e_ev": 0.000}
{"conformer": "2", "shape": "C1-C2-C3-C4 -112°; C2-C3-C4-O5 -107°; C2-C3-C6-C7 177°; C3-C6-C7-C8 178°; C6-C7-C8-C9 112°", "delta_e_ev": 0.050}
{"conformer": "3", "shape": "C1-C2-C3-C4 -106°; C2-C3-C4-O5 -100°; C2-C3-C6-C7 -156°; C3-C6-C7-C8 -59°; C6-C7-C8-C9 119°", "delta_e_ev": 0.057}
{"conformer": "4", "shape": "C1-C2-C3-C4 -110°; C2-C3-C4-O5 -122°; C2-C3-C6-C7 -64°; C3-C6-C7-C8 -69°; C6-C7-C8-C9 -16°", "delta_e_ev": 0.057}
{"conformer": "5", "shape": "C1-C2-C3-C4 120°; C2-C3-C4-O5 -119°; C2-C3-C6-C7 -179°; C3-C6-C7-C8 178°; C6-C7-C8-C9 111°", "delta_e_ev": 0.095}

C=C[C@H](C=O)C[C@@H](C=C)C(F)(F)F

{"conformer": "1", "shape": "C1-C2-C3-C4 -108°; C2-C3-C4-O5 -114°; C2-C3-C6-C7 -176°; C3-C6-C7-C8 57°; C6-C7-C8-C9 -119°", "delta_e_ev": 0.000}
{"conformer": "2", "shape": "C1-C2-C3-C4 120°; C2-C3-C4-O5 -124°; C2-C3-C6-C7 -173°; C3-C6-C7-C8 57°; C6-C7-C8-C9 -119°", "delta_e_ev": 0.031}
{"conformer": "3", "shape": "C1-C2-C3-C4 -117°; C2-C3-C4-O5 138°; C2-C3-C6-C7 -172°; C3-C6-C7-C8 70°; C6-C7-C8-C9 -110°", "delta_e_ev": 0.043}
{"conformer": "4", "shape": "C1-C2-C3-C4 -106°; C2-C3-C4-O5 -117°; C2-C3-C6-C7 -170°; C3-C6-C7-C8 67°; C6-C7-C8-C9 15°", "delta_e_ev": 0.057}
{"conformer": "5", "shape": "C1-C2-C3-C4 -110°; C2-C3-C4-O5 -118°; C2-C3-C6-C7 -59°; C3-C6-C7-C8 170°; C6-C7-C8-C9 5°", "delta_e_ev": 0.070}

C=C[C@H](C=O)C[C@H](C=C)C(N)=O

{"conformer": "1", "shape": "C1-C2-C3-C4 -119°; C2-C3-C4-O5 145°; C2-C3-C6-C7 -178°; C3-C6-C7-C8 -179°; C6-C7-C8-C9 111°; hydrogen bond N11-H···O5 2.22 Å", "delta_e_ev": 0.000}
{"conformer": "2", "shape": "C1-C2-C3-C4 -119°; C2-C3-C4-O5 136°; C2-C3-C6-C7 176°; C3-C6-C7-C8 49°; C6-C7-C8-C9 116°", "delta_e_ev": 0.045}
{"conformer": "3", "shape": "C1-C2-C3-C4 25°; C2-C3-C4-O5 -118°; C2-C3-C6-C7 -167°; C3-C6-C7-C8 -172°; C6-C7-C8-C9 -110°", "delta_e_ev": 0.067}
{"conformer": "4", "shape": "C1-C2-C3-C4 121°; C2-C3-C4-O5 -123°; C2-C3-C6-C7 -171°; C3-C6-C7-C8 -172°; C6-C7-C8-C9 -110°", "delta_e_ev": 0.088}
{"conformer": "5", "shape": "C1-C2-C3-C4 -108°; C2-C3-C4-O5 -124°; C2-C3-C6-C7 -62°; C3-C6-C7-C8 -163°; C6-C7-C8-C9 121°", "delta_e_ev": 0.092}